One bond to hydrogen stretched or pressed, calculated positions (Å) and forces (meV/Å, ±9). Atoms in the order of the SMILES, hydrogens last

molecule	bond	relaxed length (Å)	length (Å)	force on H, away from its neighbour (meV/Å)	energy above the relaxed shape (meV)
C=C/C=C(\O)C(=O)c1ccc(C(F)(F)F)cc1	C10–H24	1.080	1.404	-4853	1056
FC[C@H]1C[C@@H]1/C=C/c1ccc(C(F)(F)F)cc1	C4–H21	1.080	1.296	-4150	548
CCCC(=S)P(C)C	C1–H10	1.090	1.417	-4489	993
CS(=O)(=O)c1cccc(O)c1	O10–H18	0.959	0.845	9015	452
FC(F)COCOC[SiH3]	C8–H15	1.090	1.199	-2612	158
N#CC[C@H]1N[C@@H]1O	O7–H13	0.961	1.154	-5193	622
N#CC[C@](N)(O)Cc1ccc(F)cc1	C3–H15	1.089	1.415	-4543	1001

C=C/C=C(\O)C(=O)c1ccc(C(F)(F)F)cc1

C1: at (-1.064, -4.179, -1.204); force (-35, 7, -19)
C2: at (-1.665, -3.046, -1.592); force (-6, 14, 0)
C3: at (-1.205, -1.737, -1.187); force (2, -19, -8)
C4: at (-1.784, -0.589, -1.599); force (-1, 7, 2)
O5: at (-2.842, -0.592, -2.436); force (-9, 6, -12)
C6: at (-1.291, 0.768, -1.282); force (-7, -18, 12)
O7: at (-1.767, 1.704, -1.912); force (8, 7, 2)
C8: at (-0.243, 1.009, -0.252); force (67, 44, 9)
C9: at (-0.267, 0.383, 0.994); force (-94, -192, 256)
C10: at (0.698, 0.689, 1.944); force (-126, -1877, 3748)
C11: at (1.696, 1.606, 1.639); force (43, -107, 338)
C12: at (2.720, 1.962, 2.677); force (16, -50, 104)
F13: at (3.888, 2.304, 2.126); force (9, 6, -16)
F14: at (2.954, 0.947, 3.515); force (55, 74, -32)
F15: at (2.321, 3.001, 3.423); force (-1, -12, -21)
C16: at (1.722, 2.243, 0.402); force (-70, -54, -35)
C17: at (0.745, 1.953, -0.537); force (-9, 6, -24)
H18: at (-0.196, -4.159, -0.558); force (21, -1, 16)
H19: at (-1.427, -5.144, -1.525); force (7, 0, 5)
H20: at (-2.532, -3.082, -2.239); force (10, -8, 5)
H21: at (-0.339, -1.671, -0.546); force (10, 2, 4)
H22: at (-2.989, 0.339, -2.668); force (1, -5, 3)
H23: at (-1.050, -0.324, 1.229); force (9, 21, -15)
H24: at (0.672, 0.071, 3.204); force (91, 2144, -4353)
H25: at (2.502, 2.955, 0.177); force (8, 3, 18)
H26: at (0.737, 2.447, -1.497); force (2, 3, 10)

FC[C@H]1C[C@@H]1/C=C/c1ccc(C(F)(F)F)cc1

F1: at (4.194, 3.457, -2.799); force (-26, -19, 28)
C2: at (3.770, 2.781, -1.660); force (42, 45, 8)
C3: at (2.592, 1.925, -1.973); force (136, -47, -46)
C4: at (2.817, 0.594, -2.613); force (3576, -931, -670)
C5: at (2.411, 0.659, -1.161); force (85, -37, -31)
C6: at (1.054, 0.251, -0.775); force (4, -27, 13)
C7: at (0.739, -0.289, 0.409); force (-36, 3, -35)
C8: at (-0.606, -0.701, 0.825); force (32, -4, 14)
C9: at (-1.633, -0.951, -0.089); force (-17, 12, -8)
C10: at (-2.900, -1.316, 0.343); force (-11, -14, 49)
C11: at (-3.155, -1.451, 1.704); force (16, 10, -47)
C12: at (-4.520, -1.817, 2.199); force (-20, -20, -3)
F13: at (-4.471, -2.798, 3.110); force (5, 15, -9)
F14: at (-5.127, -0.777, 2.790); force (-1, -3, -2)
F15: at (-5.323, -2.230, 1.214); force (10, 6, 17)
C16: at (-2.141, -1.226, 2.629); force (15, 0, -13)
C17: at (-0.878, -0.859, 2.189); force (-9, 3, -14)
H18: at (4.605, 2.172, -1.311); force (-11, -8, -12)
H19: at (3.535, 3.533, -0.908); force (-11, 13, 4)
H20: at (1.687, 2.454, -2.236); force (1, 0, -39)
H21: at (4.039, 0.258, -2.882); force (-3925, 1067, 826)
H22: at (2.079, 0.239, -3.316); force (140, -74, -84)
H23: at (3.185, 0.445, -0.436); force (2, 9, 24)
H24: at (0.277, 0.422, -1.514); force (-10, 6, -5)
H25: at (1.523, -0.416, 1.148); force (21, -2, 16)
H26: at (-1.441, -0.878, -1.150); force (4, 1, 1)
H27: at (-3.683, -1.511, -0.373); force (-2, 4, -5)
H28: at (-2.337, -1.340, 3.685); force (-7, -4, 20)
H29: at (-0.090, -0.684, 2.909); force (-1, -2, 1)

CCCC(=S)P(C)C

C1: at (2.497, 0.234, 1.268); force (-2403, -1687, 1969)
C2: at (1.981, 0.395, -0.154); force (-275, -205, 252)
C3: at (0.716, 1.258, -0.230); force (9, 15, -1)
C4: at (-0.450, 0.679, 0.532); force (-17, 21, 14)
S5: at (-1.114, 1.454, 1.804); force (0, -4, -33)
P6: at (-0.965, -1.004, 0.070); force (16, -13, -1)
C7: at (-1.091, -0.853, -1.760); force (-2, -18, 17)
C8: at (-2.731, -1.016, 0.535); force (-7, 0, -15)
H9: at (2.691, 1.208, 1.721); force (-218, -136, 172)
H10: at (1.552, -0.438, 2.083); force (3010, 2126, -2564)
H11: at (3.422, -0.339, 1.284); force (-186, -167, 160)
H12: at (1.787, -0.589, -0.588); force (11, 7, -3)
H13: at (2.743, 0.867, -0.775); force (77, 25, 44)
H14: at (0.422, 1.373, -1.276); force (1, 4, -7)
H15: at (0.923, 2.251, 0.170); force (-9, 6, 2)
H16: at (-1.687, 0.007, -2.062); force (-12, 17, -9)
H17: at (-1.563, -1.760, -2.137); force (10, 7, -2)
H18: at (-0.100, -0.783, -2.202); force (-6, 1, -6)
H19: at (-2.821, -1.035, 1.618); force (-1, 3, 6)
H20: at (-3.179, -1.923, 0.129); force (3, 7, 3)
H21: at (-3.254, -0.140, 0.153); force (0, -8, 4)

CS(=O)(=O)c1cccc(O)c1

C1: at (-0.200, -2.679, -0.770); force (31, 4, 16)
S2: at (0.821, -1.836, 0.402); force (14, -25, -10)
O3: at (0.551, -2.395, 1.693); force (-4, 13, -11)
O4: at (2.156, -1.811, -0.122); force (-15, 1, 11)
C5: at (0.195, -0.185, 0.370); force (7, 15, 10)
C6: at (-0.922, 0.137, 1.130); force (30, 1, -35)
C7: at (-1.408, 1.439, 1.069); force (-20, 40, 8)
C8: at (-0.783, 2.393, 0.277); force (19, -42, 3)
C9: at (0.346, 2.051, -0.464); force (-153, 77, 85)
O10: at (0.926, 3.032, -1.206); force (-7212, 3098, 4149)
C11: at (0.842, 0.753, -0.427); force (30, 23, -39)
H12: at (-1.230, -2.639, -0.433); force (-21, 1, -2)
H13: at (0.158, -3.706, -0.788); force (-2, -1, -4)
H14: at (-0.081, -2.214, -1.744); force (-1, 3, -4)
H15: at (-1.379, -0.609, 1.763); force (-10, -13, 14)
H16: at (-2.274, 1.717, 1.652); force (6, -4, -4)
H17: at (-1.148, 3.408, 0.229); force (3, -1, 1)
H18: at (1.609, 2.721, -1.594); force (7313, -3190, -4199)
H19: at (1.726, 0.466, -0.982); force (-13, 1, 11)

FC(F)COCOC[SiH3]

F1: at (-3.236, -1.874, -1.760); force (15, 5, 2)
C2: at (-1.957, -1.936, -1.307); force (-3, -24, -3)
F3: at (-2.002, -2.381, -0.028); force (-1, 5, -2)
C4: at (-1.357, -0.558, -1.356); force (-23, -8, -25)
O5: at (0.009, -0.695, -1.035); force (23, 9, 7)
C6: at (0.663, 0.540, -0.915); force (10, -29, 1)
O7: at (0.172, 1.314, 0.135); force (-25, 17, 102)
C8: at (0.433, 0.739, 1.426); force (-1696, 893, 1397)
Si9: at (2.127, 1.246, 2.084); force (-60, 53, 32)
H10: at (-1.409, -2.668, -1.899); force (-8, 11, 4)
H11: at (-1.880, 0.079, -0.642); force (0, 8, 11)
H12: at (-1.483, -0.152, -2.364); force (0, -1, 6)
H13: at (1.716, 0.289, -0.777); force (-10, -2, -5)
H14: at (0.521, 1.143, -1.813); force (3, 0, 5)
H15: at (-0.421, 1.159, 2.155); force (1864, -939, -1571)
H16: at (0.308, -0.346, 1.388); force (-81, 20, 44)
H17: at (2.354, 0.596, 3.389); force (0, -7, 1)
H18: at (3.189, 0.832, 1.145); force (-8, -5, -4)
H19: at (2.176, 2.711, 2.241); force (3, -8, -1)

N#CC[C@H]1N[C@@H]1O

N1: at (2.180, 0.579, 1.748); force (-69, 21, -26)
C2: at (1.126, 0.868, 1.372); force (84, -26, 32)
C3: at (-0.193, 1.195, 0.832); force (-14, 4, -5)
C4: at (-0.594, 0.268, -0.295); force (11, 53, 15)
N5: at (0.392, -0.166, -1.305); force (45, -15, 34)
C6: at (-0.141, -1.134, -0.368); force (-95, 65, -316)
O7: at (-0.936, -2.132, -0.902); force (-570, 758, -4838)
H8: at (-0.925, 1.139, 1.638); force (-4, -1, -2)
H9: at (-0.168, 2.227, 0.482); force (0, 6, -3)
H10: at (-1.561, 0.498, -0.721); force (-19, -8, -1)
H11: at (1.335, 0.105, -1.051); force (21, 34, 3)
H12: at (0.508, -1.508, 0.412); force (28, -46, 10)
H13: at (-1.038, -1.901, -2.028); force (583, -844, 5096)

N#CC[C@](N)(O)Cc1ccc(F)cc1

N1: at (2.076, 2.978, -3.198); force (-29, 64, -66)
C2: at (2.249, 2.279, -2.294); force (187, -350, 135)
C3: at (2.347, 1.383, -1.143); force (2119, -2791, -998)
C4: at (0.948, 0.886, -0.741); force (145, -363, -106)
N5: at (0.409, 0.113, -1.826); force (-43, 24, 15)
O6: at (0.149, 2.001, -0.356); force (116, 46, -27)
C7: at (1.073, 0.019, 0.512); force (-37, -28, 15)
C8: at (-0.218, -0.642, 0.909); force (11, 20, 8)
C9: at (-0.473, -1.966, 0.557); force (14, -41, -25)
C10: at (-1.671, -2.587, 0.897); force (15, 44, 15)
C11: at (-2.610, -1.855, 1.600); force (-4, -19, -13)
F12: at (-3.769, -2.443, 1.938); force (-5, 2, 5)
C13: at (-2.396, -0.539, 1.969); force (0, -2, 7)
C14: at (-1.194, 0.061, 1.618); force (-17, 21, 2)
H15: at (3.175, 0.286, -1.479); force (-2629, 3552, 1054)
H16: at (2.788, 1.927, -0.311); force (188, -184, -33)
H17: at (-0.519, -0.215, -1.593); force (-12, 10, 0)
H18: at (0.354, 0.656, -2.679); force (4, -14, 6)
H19: at (-0.016, 2.540, -1.136); force (-9, 3, -7)
H20: at (1.829, -0.742, 0.317); force (-4, 13, -4)
H21: at (1.432, 0.659, 1.317); force (7, 4, 11)
H22: at (0.275, -2.523, 0.006); force (-19, 19, 14)
H23: at (-1.876, -3.612, 0.633); force (-7, -19, -7)
H24: at (-3.158, -0.007, 2.519); force (7, -2, -4)
H25: at (-1.013, 1.092, 1.887); force (1, -7, 3)